# Conformers (computed, isolated molecules, atoms numbered as in the SMILES, hydrogens last, from a machine-learned potential, ±0.4 kJ/mol)

## OCC[C@@H](F)Cl

conformer: shape | ΔE (kJ/mol)
1: H7-O1-C2-C3 175°; O1-C2-C3-C4 -59°; C2-C3-C4-F5 175° | 0.0
2: H7-O1-C2-C3 -176°; O1-C2-C3-C4 62°; C2-C3-C4-F5 63° | 0.2
3: H7-O1-C2-C3 73°; O1-C2-C3-C4 62°; C2-C3-C4-F5 65° | 3.2
4: H7-O1-C2-C3 -74°; O1-C2-C3-C4 -59°; C2-C3-C4-F5 172° | 3.3
5: H7-O1-C2-C3 -61°; O1-C2-C3-C4 75°; C2-C3-C4-F5 -56° | 3.8

## C[S@@](=O)[C@@H](F)COc1ccccc1

1: C1-S2-C4-F5 61°; S2-C4-C6-O7 160°; C4-C6-O7-C8 -78°; C6-O7-C8-C9 179° | 0.0
2: C1-S2-C4-F5 64°; S2-C4-C6-O7 -60°; C4-C6-O7-C8 -177°; C6-O7-C8-C9 175° | 2.0
3: C1-S2-C4-F5 62°; S2-C4-C6-O7 169°; C4-C6-O7-C8 177°; C6-O7-C8-C9 3° | 2.1
4: C1-S2-C4-F5 162°; S2-C4-C6-O7 85°; C4-C6-O7-C8 -177°; C6-O7-C8-C9 1° | 3.7
5: C1-S2-C4-F5 166°; S2-C4-C6-O7 92°; C4-C6-O7-C8 75°; C6-O7-C8-C9 -178° | 4.8